**Calculated effects of one substituent (gas phase, 298.15 K, machine-learned potential, ±2 kJ/mol)**

Bond dissociation enthalpy

{"substituent": "amino", "molecule": "NCC(=O)NCCl", "product": "N[CH]C(=O)NCCl + [H]", "bond_dissociation_enthalpy_kj_per_mol": 348.9}
{"substituent": "chloro", "molecule": "O=C(CCl)NCCl", "product": "O=C([CH]Cl)NCCl + [H]", "bond_dissociation_enthalpy_kj_per_mol": 388.2}
{"substituent": "carboxy", "molecule": "O=C(O)CC(=O)NCCl", "product": "O=C(O)[CH]C(=O)NCCl + [H]", "bond_dissociation_enthalpy_kj_per_mol": 388.9}
{"substituent": "hydroxymethyl", "molecule": "O=C(CCO)NCCl", "product": "O=C([CH]CO)NCCl + [H]", "bond_dissociation_enthalpy_kj_per_mol": 402.0}
{"substituent": "methylsulfonyl", "molecule": "CS(=O)(=O)CC(=O)NCCl", "product": "CS(=O)(=O)[CH]C(=O)NCCl + [H]", "bond_dissociation_enthalpy_kj_per_mol": 415.0}

{"substituent": "dihydroxyboryl", "molecule": "CC(=O)OC(CC1CCC1)B(O)O", "product": "[CH2]C(=O)OC(CC1CCC1)B(O)O + [H]", "bond_dissociation_enthalpy_kj_per_mol": 411.9}
{"substituent": "bromo", "molecule": "CC(=O)OC(Br)CC1CCC1", "product": "[CH2]C(=O)OC(Br)CC1CCC1 + [H]", "bond_dissociation_enthalpy_kj_per_mol": 412.1}
{"substituent": "tert-butyl", "molecule": "CC(=O)OC(CC1CCC1)C(C)(C)C", "product": "[CH2]C(=O)OC(CC1CCC1)C(C)(C)C + [H]", "bond_dissociation_enthalpy_kj_per_mol": 412.3}
{"substituent": "cyclopropyl", "molecule": "CC(=O)OC(CC1CCC1)C1CC1", "product": "[CH2]C(=O)OC(CC1CCC1)C1CC1 + [H]", "bond_dissociation_enthalpy_kj_per_mol": 412.4}
{"substituent": "H", "molecule": "CC(=O)OCCC1CCC1", "product": "[CH2]C(=O)OCCC1CCC1 + [H]", "bond_dissociation_enthalpy_kj_per_mol": 413.4}

Hydrogenation of the C#C bond to C=C with [H][H]

{"substituent": "hydroxy", "molecule": "N#CCC#CCO", "product": "N#CCC=CCO", "reaction_enthalpy_kj_per_mol": -187.4}
{"substituent": "methylthio", "molecule": "CSCC#CCC#N", "product": "CSCC=CCC#N", "reaction_enthalpy_kj_per_mol": -183.9}
{"substituent": "methyl", "molecule": "CCC#CCC#N", "product": "CCC=CCC#N", "reaction_enthalpy_kj_per_mol": -177.0}
{"substituent": "carbamoyl", "molecule": "N#CCC#CCC(N)=O", "product": "N#CCC=CCC(N)=O", "reaction_enthalpy_kj_per_mol": -176.0}
{"substituent": "ethyl", "molecule": "CCCC#CCC#N", "product": "CCCC=CCC#N", "reaction_enthalpy_kj_per_mol": -175.6}